## Electron affinities of radicals (calculated, isolated molecules, 298.15 K, from a machine-learned potential, ±0.02 eV)

radical                    anion                       electron affinity (eV)
Cc1cccc(C(=O)[CH]C(C)C)c1  Cc1cccc(C(=O)[CH-]C(C)C)c1  1.997
[CH2]C(=O)OCCCCS(C)(=O)=O  [CH2-]C(=O)OCCCCS(C)(=O)=O  2.471
CC(=O)OCCC[CH]S(C)(=O)=O   CC(=O)OCCC[CH-]S(C)(=O)=O   2.070
[CH2]S(=O)(=O)CCCCOC(C)=O  [CH2-]S(=O)(=O)CCCCOC(C)=O  2.329